Bond dissociation enthalpy by substituent, computed (isolated molecules, 298.15 K, ±1.9 kJ/mol)

substituent: molecule | product | bond dissociation enthalpy (kJ/mol)
2-furyl: OB(O)C=C=Cc1ccco1 | OB(O)C=C=[C]c1ccco1 + [H] | 355
4-chlorophenyl: OB(O)C=C=Cc1ccc(Cl)cc1 | OB(O)C=C=[C]c1ccc(Cl)cc1 + [H] | 359
H: C=C=CB(O)O | [CH]=C=CB(O)O + [H] | 376
methoxycarbonyl: COC(=O)C=C=CB(O)O | COC(=O)[C]=C=CB(O)O + [H] | 388
bromo: OB(O)C=C=CBr | OB(O)C=C=[C]Br + [H] | 391

formyl: CCC(N)CC=O | CC[CH]N + [CH2]C=O | 324
tert-butyl: CCC(N)CC(C)(C)C | CC[CH]N + [CH2]C(C)(C)C | 338
carbamoyl: CCC(N)CC(N)=O | CC[CH]N + [CH2]C(N)=O | 345
chloro: CCC(N)CCl | CC[CH]N + [CH2]Cl | 348
acetoxy: CCC(N)COC(C)=O | CC[CH]N + [CH2]OC(C)=O | 349

dimethylamino: CN(C)CCCCCC(F)(F)F | CN(C)CCCC[CH]C(F)(F)F + [H] | 423
amino: NCCCCCC(F)(F)F | NCCCC[CH]C(F)(F)F + [H] | 427
carbamoyl: NC(=O)CCCCCC(F)(F)F | NC(=O)CCCC[CH]C(F)(F)F + [H] | 427
bromo: FC(F)(F)CCCCCBr | FC(F)(F)[CH]CCCCBr + [H] | 429
nitro: O=[N+]([O-])CCCCCC(F)(F)F | O=[N+]([O-])CCCC[CH]C(F)(F)F + [H] | 429